Reaction energies, calculated (isolated molecules, 298.15 K, ±0.6 kcal/mol)

{"reaction": "CC(=O)OCO[N+](=O)[O-] + O (water) ⇌ CC(=O)OCO + O[N+](=O)[O-] (nitric acid)", "heat_of_reaction_kcal_per_mol": -0.3}
{"reaction": "CC(=O)OCO[N+](=O)[O-] + ClCl (chlorine) ⇌ O=C(CCl)OCO[N+](=O)[O-] + Cl (hydrogen chloride)", "heat_of_reaction_kcal_per_mol": -21.6}
{"reaction": "CC(=O)OCO[N+](=O)[O-] + C (methane) ⇌ CC (ethane) + O=COCO[N+](=O)[O-]", "heat_of_reaction_kcal_per_mol": 10.8}
{"reaction": "CC(=O)OCO[N+](=O)[O-] + O (water) ⇌ CC(=O)O (acetic acid) + O=[N+]([O-])OCO", "heat_of_reaction_kcal_per_mol": -1.1}
{"reaction": "CC(=O)OCO[N+](=O)[O-] + ClCl (chlorine) ⇌ CC(=O)OC(Cl)O[N+](=O)[O-] + Cl (hydrogen chloride)", "heat_of_reaction_kcal_per_mol": -25.8}
{"reaction": "C=CC(=C)c1ccco1 + BrBr (bromine) ⇌ C=CC(Br)(CBr)c1ccco1", "heat_of_reaction_kcal_per_mol": -22.1}
{"reaction": "C=CC(=C)c1ccco1 + ClCl (chlorine) ⇌ C=CC(=C)c1occc1Cl + Cl (hydrogen chloride)", "heat_of_reaction_kcal_per_mol": -25.5}
{"reaction": "C=CC(=C)c1ccco1 + O[N+](=O)[O-] (nitric acid) ⇌ C=CC(=C)c1ccc([N+](=O)[O-])o1 + O (water)", "heat_of_reaction_kcal_per_mol": -25.8}
{"reaction": "C=CC(=C)c1ccco1 + O (water) ⇌ C=C(CCO)c1ccco1", "heat_of_reaction_kcal_per_mol": -9.1}
{"reaction": "C=CC(=C)c1ccco1 + C (methane) ⇌ C=CC=C (1,3-butadiene) + Cc1ccco1 (2-methylfuran)", "heat_of_reaction_kcal_per_mol": 4.5}
{"reaction": "C=CC(=C)c1ccco1 + [H][H] (hydrogen) ⇌ C=C(CC)c1ccco1", "heat_of_reaction_kcal_per_mol": -29.6}
{"reaction": "C=CC(=C)c1ccco1 + Br (hydrogen bromide) ⇌ C=CC(CBr)c1ccco1", "heat_of_reaction_kcal_per_mol": -10.9}
{"reaction": "C=CC(=C)c1ccco1 + C (methane) ⇌ C=C (ethylene) + C=C(C)c1ccco1 (2-isopropenylfuran)", "heat_of_reaction_kcal_per_mol": 4.9}
{"reaction": "C=C(C)C=CC(N)=O + C=C (ethylene) ⇌ CC1=CC(C(N)=O)CCC1", "heat_of_reaction_kcal_per_mol": -37.8}
{"reaction": "C=C(C)C=CC(N)=O + C (methane) ⇌ C=CC(=C)C (isoprene) + CC(N)=O (acetamide)", "heat_of_reaction_kcal_per_mol": 5.9}
{"reaction": "C=C(C)C=CC(N)=O + Cl (hydrogen chloride) ⇌ CC(C)(Cl)C=CC(N)=O", "heat_of_reaction_kcal_per_mol": -12.6}
{"reaction": "C=C(C)C=CC(N)=O + BrBr (bromine) ⇌ C=C(C)C(Br)C(Br)C(N)=O", "heat_of_reaction_kcal_per_mol": -21.1}
{"reaction": "C=C(C)C=CC(N)=O + O (water) ⇌ C=C(C)C=CC(=O)O + N (ammonia)", "heat_of_reaction_kcal_per_mol": 0.4}
{"reaction": "C=C(C)C=CC(N)=O + [H][H] (hydrogen) ⇌ C=C(C)CCC(N)=O", "heat_of_reaction_kcal_per_mol": -23.4}
{"reaction": "C=C(C)C=CC(N)=O + [H][H] (hydrogen) ⇌ CC(C)C=CC(N)=O", "heat_of_reaction_kcal_per_mol": -24.6}
{"reaction": "CCC(=O)OCC=O + O (water) ⇌ CCC(=O)O (propionic acid) + O=CCO", "heat_of_reaction_kcal_per_mol": 0.8}
{"reaction": "CCC(=O)OCC=O + CO (methanol) ⇌ CCC(=O)OCC(O)OC", "heat_of_reaction_kcal_per_mol": -14.5}
{"reaction": "CCC(=O)OCC=O + C#N (hydrogen cyanide) ⇌ CCC(=O)OCC(O)C#N", "heat_of_reaction_kcal_per_mol": -14.8}
{"reaction": "CCC(=O)OCC=O + [H][H] (hydrogen) ⇌ CCC(=O)OCCO", "heat_of_reaction_kcal_per_mol": -20.0}
{"reaction": "CCC(=O)OCC=O + ClCl (chlorine) ⇌ CC(Cl)C(=O)OCC=O + Cl (hydrogen chloride)", "heat_of_reaction_kcal_per_mol": -25.9}
{"reaction": "CCC(=O)OCC=O + OO (hydrogen peroxide) ⇌ CCC(=O)OCC(=O)O + O (water)", "heat_of_reaction_kcal_per_mol": -88.2}
{"reaction": "CCC(=O)OCC=O + O (water) ⇌ CCC(=O)OCC(O)O", "heat_of_reaction_kcal_per_mol": -8.8}
{"reaction": "CCC(=O)OCC=O + ClCl (chlorine) ⇌ CCC(=O)OC(Cl)C=O + Cl (hydrogen chloride)", "heat_of_reaction_kcal_per_mol": -26.9}
{"reaction": "C=CC(Cl)CO + O (water) ⇌ OCCC(Cl)CO", "heat_of_reaction_kcal_per_mol": -10.5}
{"reaction": "C=CC(Cl)CO + Cl (hydrogen chloride) ⇌ CC(Cl)C(Cl)CO", "heat_of_reaction_kcal_per_mol": -17.0}
{"reaction": "C=CC(Cl)CO + Br (hydrogen bromide) ⇌ OCC(Cl)CCBr", "heat_of_reaction_kcal_per_mol": -17.6}
{"reaction": "C=CC(Cl)CO + C (methane) ⇌ C=CC (propene) + OCCCl", "heat_of_reaction_kcal_per_mol": 4.5}
{"reaction": "C=CC(Cl)CO + Br (hydrogen bromide) ⇌ CC(Br)C(Cl)CO", "heat_of_reaction_kcal_per_mol": -18.9}
{"reaction": "C=CC(Cl)CO + Cl (hydrogen chloride) ⇌ OCC(Cl)CCCl", "heat_of_reaction_kcal_per_mol": -16.1}
{"reaction": "C=CC(Cl)CO + BrBr (bromine) ⇌ OCC(Cl)C(Br)CBr", "heat_of_reaction_kcal_per_mol": -27.7}
{"reaction": "C=CC(Cl)CO + ClCl (chlorine) ⇌ C=CC(Cl)(Cl)CO + Cl (hydrogen chloride)", "heat_of_reaction_kcal_per_mol": -26.8}
{"reaction": "COCN(C)C(=O)CF + ClCl (chlorine) ⇌ CN(COCCl)C(=O)CF + Cl (hydrogen chloride)", "heat_of_reaction_kcal_per_mol": -31.2}
{"reaction": "COCN(C)C(=O)CF + ClCl (chlorine) ⇌ COC(Cl)N(C)C(=O)CF + Cl (hydrogen chloride)", "heat_of_reaction_kcal_per_mol": -32.2}
{"reaction": "COCN(C)C(=O)CF + C (methane) ⇌ CCF + COCN(C)C=O", "heat_of_reaction_kcal_per_mol": 0.7}
{"reaction": "COCN(C)C(=O)CF + O (water) ⇌ CNCOC + O=C(O)CF", "heat_of_reaction_kcal_per_mol": 5.7}
{"reaction": "COCN(C)C(=O)CF + C (methane) ⇌ CF (fluoromethane) + COCN(C)C(C)=O", "heat_of_reaction_kcal_per_mol": 0.9}
{"reaction": "C=NCC1CO1 + [H][H] (hydrogen) ⇌ CNCC1CO1", "heat_of_reaction_kcal_per_mol": -24.2}
{"reaction": "C=NCC1CO1 + C (methane) ⇌ C=NC + CC1CO1 (methyloxirane)", "heat_of_reaction_kcal_per_mol": 3.3}
{"reaction": "C=NCC1CO1 + ClCl (chlorine) ⇌ C=NCC1OC1Cl + Cl (hydrogen chloride)", "heat_of_reaction_kcal_per_mol": -30.3}
{"reaction": "C=NCC1CO1 + ClCl (chlorine) ⇌ C=NCC1(Cl)CO1 + Cl (hydrogen chloride)", "heat_of_reaction_kcal_per_mol": -31.7}
{"reaction": "C=NCC1CO1 + O (water) ⇌ C=NCC(O)CO", "heat_of_reaction_kcal_per_mol": -25.6}
{"reaction": "COC(C)=NCC=O + ClCl (chlorine) ⇌ COC(CCl)=NCC=O + Cl (hydrogen chloride)", "heat_of_reaction_kcal_per_mol": -24.5}
{"reaction": "COC(C)=NCC=O + NO (hydroxylamine) ⇌ COC(C)=NCC=NO + O (water)", "heat_of_reaction_kcal_per_mol": -13.3}
{"reaction": "COC(C)=NCC=O + CN (methylamine) ⇌ CN=CCN=C(C)OC + O (water)", "heat_of_reaction_kcal_per_mol": -5.0}
{"reaction": "COC(C)=NCC=O + [H][H] (hydrogen) ⇌ COC(C)NCC=O", "heat_of_reaction_kcal_per_mol": -14.0}
{"reaction": "COC(C)=NCC=O + CO (methanol) ⇌ COC(C)=NCC(O)OC", "heat_of_reaction_kcal_per_mol": -14.8}
{"reaction": "COC(C)=NCC=O + [H][H] (hydrogen) ⇌ COC(C)=NCCO", "heat_of_reaction_kcal_per_mol": -19.8}
{"reaction": "COC(C)=NCC=O + C (methane) ⇌ CC (ethane) + COC=NCC=O", "heat_of_reaction_kcal_per_mol": 8.7}
{"reaction": "COC(C)=NCC=O + C (methane) ⇌ C=O (formaldehyde) + CCN=C(C)OC", "heat_of_reaction_kcal_per_mol": 9.8}